# Effects of one substituent (computed, gas phase, 298.15 K, from a machine-learned potential, ±0.5 kcal/mol)

## Bond dissociation enthalpy

substituent	molecule	product	bond dissociation enthalpy (kcal/mol)
aminomethyl	NCCC(CC=O)B(O)O	NCC[CH]B(O)O + [CH2]C=O	74.6
acetoxy	CC(=O)OCC(CC=O)B(O)O	CC(=O)OC[CH]B(O)O + [CH2]C=O	76.0
vinyl	C=CCC(CC=O)B(O)O	C=CC[CH]B(O)O + [CH2]C=O	76.9
carboxymethyl	O=CCC(CCC(=O)O)B(O)O	[CH2]C=O + O=C(O)CC[CH]B(O)O	78.0
hydroxymethyl	O=CCC(CCO)B(O)O	[CH2]C=O + OCC[CH]B(O)O	76.6
H	CC(CC=O)B(O)O	C[CH]B(O)O + [CH2]C=O	76.8
4-(trifluoromethyl)phenyl	O=CCC(Cc1ccc(C(F)(F)F)cc1)B(O)O	[CH2]C=O + OB(O)[CH]Cc1ccc(C(F)(F)F)cc1	77.6
dimethylphosphino	CP(C)CC(CC=O)B(O)O	CP(C)C[CH]B(O)O + [CH2]C=O	76.4

substituent	molecule	product	bond dissociation enthalpy (kcal/mol)
cyclopropyl	OC1CCN(C2CC2)C1	O[C]1CCN(C2CC2)C1 + [H]	96.2
methoxycarbonyl	COC(=O)N1CCC(O)C1	COC(=O)N1CC[C](O)C1 + [H]	96.1
hydroxymethyl	OCN1CCC(O)C1	OCN1CC[C](O)C1 + [H]	96.4
carbamoyl	NC(=O)N1CCC(O)C1	NC(=O)N1CC[C](O)C1 + [H]	95.9
fluoro	OC1CCN(F)C1	O[C]1CCN(F)C1 + [H]	95.7
phenyl	OC1CCN(c2ccccc2)C1	O[C]1CCN(c2ccccc2)C1 + [H]	95.6
methylthio	CSN1CCC(O)C1	CSN1CC[C](O)C1 + [H]	95.6
tert-butyl	CC(C)(C)N1CCC(O)C1	CC(C)(C)N1CC[C](O)C1 + [H]	96.3

## Loss of hydrogen bromide

substituent	molecule	product	reaction enthalpy (kcal/mol)
benzyl	C=CC(Br)CCc1ccccc1	C=CC=CCc1ccccc1 + Br	14.2
H	C=CC(C)Br	C=CC=C + Br	15.2
cyano	C=CC(Br)CC#N	C=CC=CC#N + Br	10.4
vinyl	C=CCC(Br)C=C	C=CC=CC=C + Br	8.1
carboxymethyl	C=CC(Br)CCC(=O)O	C=CC=CCC(=O)O + Br	14.7
methyl	C=CC(Br)CC	C=CC=CC + Br	12.8
acetamido	C=CC(Br)CNC(C)=O	C=CC=CNC(C)=O + Br	11.0